Conformers, calculated (isolated molecules, atoms numbered as in the SMILES, hydrogens last, machine-learned potential, ±0.4 kJ/mol):

CS(=O)(=O)COC(=O)CS(C)(=O)=O

conformer: shape | relative energy (kJ/mol)
- 1: C1-S2-C5-O6 59°; S2-C5-O6-C7 92°; C5-O6-C7-O8 11°; O6-C7-C9-S10 79°; C7-C9-S10-C11 55° | 0.0
- 2: C1-S2-C5-O6 -73°; S2-C5-O6-C7 98°; C5-O6-C7-O8 5°; O6-C7-C9-S10 76°; C7-C9-S10-C11 -78° | 1.6
- 3: C1-S2-C5-O6 -63°; S2-C5-O6-C7 106°; C5-O6-C7-O8 2°; O6-C7-C9-S10 115°; C7-C9-S10-C11 72° | 9.4

COc1ccc(/C=C/C=N/C(C)C)cc1

- 1: C1-O2-C3-C4 -180°; C5-C6-C7-C8 0°; C7-C8-C9-N10 -180°; C9-N10-C11-C12 119° | 0.0
- 2: C1-O2-C3-C4 -1°; C5-C6-C7-C8 174°; C7-C8-C9-N10 179°; C9-N10-C11-C12 116° | 0.2
- 3: C1-O2-C3-C4 0°; C5-C6-C7-C8 1°; C7-C8-C9-N10 -180°; C9-N10-C11-C12 -118° | 0.7

COc1ccc(/C=C/C=N\C(C)C)cc1

- 1: C1-O2-C3-C4 179°; C5-C6-C7-C8 -3°; C7-C8-C9-N10 179°; C9-N10-C11-C12 -90° | 0.0
- 2: C1-O2-C3-C4 -179°; C5-C6-C7-C8 2°; C7-C8-C9-N10 -178°; C9-N10-C11-C12 -94° | 0.1
- 3: C1-O2-C3-C4 179°; C5-C6-C7-C8 176°; C7-C8-C9-N10 179°; C9-N10-C11-C12 -145° | 1.0

COc1ccc(/C=C\C=N/C(C)C)cc1

- 1: C1-O2-C3-C4 1°; C5-C6-C7-C8 -35°; C7-C8-C9-N10 165°; C9-N10-C11-C12 -142° | 0.0
- 2: C1-O2-C3-C4 0°; C5-C6-C7-C8 148°; C7-C8-C9-N10 163°; C9-N10-C11-C12 -141° | 0.6
- 3: C1-O2-C3-C4 179°; C5-C6-C7-C8 37°; C7-C8-C9-N10 -169°; C9-N10-C11-C12 -147° | 1.9